Conformers, calculated (isolated molecules, atoms numbered as in the SMILES, hydrogens last, machine-learned potential, ±0.4 kJ/mol)

NC(=O)[C@@]1(S)CCC[C@@H](S(=O)(=O)[C@H]2CCCCN2)N1:

conformer: shape, relative energy (kJ/mol)
- 1: H20-N1-C2-O3 -171°; N1-C2-C4-S5 156°; C2-C4-S5-H22 22°; C8-C9-S10-O11 -25°; C9-S10-C13-C14 -61°; hydrogen bond N1-H···O12 2.19 Å, 0.0
- 2: H20-N1-C2-O3 169°; N1-C2-C4-S5 95°; C2-C4-S5-H22 61°; C8-C9-S10-O11 -165°; C9-S10-C13-C14 180°; C2 on C4 equatorial; S5 on C4 axial; S10 on C9 equatorial; S10 on C13 axial, 8.0
- 3: H20-N1-C2-O3 13°; N1-C2-C4-S5 89°; C2-C4-S5-H22 69°; C8-C9-S10-O11 -169°; C9-S10-C13-C14 -62°; C2 on C4 equatorial; S5 on C4 axial; S10 on C9 equatorial; S10 on C13 equatorial; hydrogen bond N19-H···N18 2.26 Å, 8.9
- 4: H20-N1-C2-O3 -1°; N1-C2-C4-S5 87°; C2-C4-S5-H22 -60°; C8-C9-S10-O11 81°; C9-S10-C13-C14 165°; C2 on C4 equatorial; S5 on C4 axial; S10 on C9 equatorial; S10 on C13 axial, 12.2
- 5: H20-N1-C2-O3 -3°; N1-C2-C4-S5 140°; C2-C4-S5-H22 31°; C8-C9-S10-O11 168°; C9-S10-C13-C14 171°, 15.3

NC(=O)[C@@]1(S)CCC[C@H](S(=O)(=O)[C@H]2CCCCN2)N1:

- 1: H20-N1-C2-O3 -2°; N1-C2-C4-S5 124°; C2-C4-S5-H22 42°; C8-C9-S10-O11 70°; C9-S10-C13-C14 -179°; hydrogen bond N1-H···N18 2.13 Å, 0.0
- 2: H20-N1-C2-O3 -161°; N1-C2-C4-S5 -86°; C2-C4-S5-H22 -67°; C8-C9-S10-O11 -19°; C9-S10-C13-C14 -61°; C2 on C4 equatorial; S5 on C4 axial; S10 on C9 axial; S10 on C13 equatorial, 2.8
- 3: H20-N1-C2-O3 -170°; N1-C2-C4-S5 87°; C2-C4-S5-H22 -57°; C8-C9-S10-O11 -174°; C9-S10-C13-C14 -53°; C2 on C4 axial; S5 on C4 equatorial; S10 on C9 equatorial; S10 on C13 equatorial, 6.0
- 4: H20-N1-C2-O3 7°; N1-C2-C4-S5 88°; C2-C4-S5-H22 76°; C8-C9-S10-O11 -175°; C9-S10-C13-C14 -54°; C2 on C4 axial; S5 on C4 equatorial; S10 on C9 equatorial; S10 on C13 equatorial, 9.6
- 5: H20-N1-C2-O3 -2°; N1-C2-C4-S5 86°; C2-C4-S5-H22 -45°; C8-C9-S10-O11 -30°; C9-S10-C13-C14 170°; C2 on C4 axial; S5 on C4 equatorial; S10 on C9 equatorial; S10 on C13 equatorial; hydrogen bond N19-H···O12 2.22 Å, 15.9

C#C[C@@H]1C[C@@H]2CCCN(CNC)[C@H]2C[C@@H]1C(C)C:

- 1: C8-N9-C10-N11 70°; N9-C10-N11-C12 179°; C14-C15-C16-C17 57°, 0.0
- 2: C8-N9-C10-N11 -71°; N9-C10-N11-C12 -177°; C14-C15-C16-C17 58°, 0.3
- 3: C8-N9-C10-N11 133°; N9-C10-N11-C12 -61°; C14-C15-C16-C17 60°; C2 on C3 equatorial; C6 on C5 equatorial; N9 on C13 equatorial; C16 on C15 axial; C4 on C5 equatorial; C10 on N9 equatorial; C14 on C13 equatorial, 1.4
- 4: C8-N9-C10-N11 -71°; N9-C10-N11-C12 -176°; C14-C15-C16-C17 -67°, 9.2

C#C[C@@H]1C[C@@H]2CCCN(CNC)[C@H]2C[C@H]1C(C)C:

- 1: C8-N9-C10-N11 -72°; N9-C10-N11-C12 -176°; C14-C15-C16-C17 -62°; C2 on C3 equatorial; C6 on C5 equatorial; N9 on C13 equatorial; C16 on C15 equatorial; C4 on C5 equatorial; C10 on N9 equatorial; C14 on C13 equatorial, 0.0
- 2: C8-N9-C10-N11 136°; N9-C10-N11-C12 -60°; C14-C15-C16-C17 -65°; C2 on C3 equatorial; C6 on C5 equatorial; N9 on C13 equatorial; C16 on C15 equatorial; C4 on C5 equatorial; C10 on N9 equatorial; C14 on C13 equatorial, 2.9
- 3: C8-N9-C10-N11 -64°; N9-C10-N11-C12 -103°; C14-C15-C16-C17 61°; C2 on C3 equatorial; C6 on C5 equatorial; N9 on C13 equatorial; C16 on C15 equatorial; C4 on C5 equatorial; C10 on N9 equatorial; C14 on C13 equatorial, 5.6
- 4: C8-N9-C10-N11 144°; N9-C10-N11-C12 -71°; C14-C15-C16-C17 63°; C2 on C3 equatorial; C6 on C5 equatorial; N9 on C13 equatorial; C16 on C15 equatorial; C4 on C5 equatorial; C10 on N9 equatorial; C14 on C13 equatorial, 6.0
- 5: C8-N9-C10-N11 128°; N9-C10-N11-C12 162°; C14-C15-C16-C17 63°; C2 on C3 equatorial; C6 on C5 equatorial; N9 on C13 equatorial; C16 on C15 equatorial; C4 on C5 equatorial; C10 on N9 equatorial; C14 on C13 equatorial, 10.7